Calculated enthalpies of homolysis of C=C(C)C(C=O)C=CB(O)O (gas phase, 298.15 K, machine-learned potential, ±2 kJ/mol):

| bond | radicals formed | enthalpy of homolysis (kJ/mol) |
| --- | --- | --- |
| C-C | C=[C]C(C=O)C=CB(O)O + [CH3] | 420.2 |
| C-C | C=[C]C + O=C[CH]C=CB(O)O | 316.1 |
| C-C | C=C(C)[CH]C=CB(O)O + [CH]=O | 237.9 |
| C-C | C=C(C)[CH]C=O + [CH]=CB(O)O | 330.4 |
| C-B | [CH]=CC(C=O)C(=C)C + O[B]O | 486.3 |
| B-O | C=C(C)C(C=O)C=C[B]O + [OH] | 625.1 |
| C-H | [CH]=C(C)C(C=O)C=CB(O)O + [H] | 468.8 |
| C-H | [CH2]C(=C)C(C=O)C=CB(O)O + [H] | 371.2 |
| C-H | C=C(C)[C](C=O)C=CB(O)O + [H] | 318.7 |
| C-H | C=C(C)C([C]=O)C=CB(O)O + [H] | 372.5 |
| C-H | C=C(C)C([C]=CB(O)O)C=O + [H] | 442.0 |
| C-H | C=C(C)C(C=O)C=[C]B(O)O + [H] | 433.9 |
| O-H | C=C(C)C(C=O)C=CB([O])O + [H] | 481.8 |